## Bond lengths and angles of CON1C[C@H](CN)CC1=O, calculated (isolated molecules, atoms numbered as in the SMILES, hydrogens last)

bond,length (Å)
C1-O2,1.426
O2-N3,1.386
N3-C4,1.450
C4-C5,1.534
C5-C6,1.524
C6-N7,1.460
C5-C8,1.535
C8-C9,1.517
C9=O10,1.210
C9-N3,1.374

angle,value (degrees)
C1-O2-N3,109.3
O2-N3-C4,116.6
O2-N3-C9,118.5
C4-N3-C9,113.7
N3-C4-C5,101.3
C4-C5-C6,111.2
C4-C5-C8,103.6
C6-C5-C8,111.3
C5-C6-N7,110.5
C5-C8-C9,105.2
C8-C9-O10,128.2
C8-C9-N3,106.0
O10-C9-N3,125.8